Calculated positions (Å) and forces (kJ/mol/Å, ±0.9), distorted molecules. Atoms in the order of the SMILES, hydrogens last

**C[S@@](=O)[C@H]1CC[C@@H](N)C1=O**

Energy above the relaxed shape: 53.6 kJ/mol

atom x y z Fx Fy Fz
C1 2.819 -0.075 0.625 1.1 -0.4 1.0
S2 1.715 -0.259 -0.772 -0.6 1.7 -1.1
O3 1.081 -1.598 -0.637 -2.2 -1.0 -0.5
C4 0.466 0.975 -0.256 0.8 -2.0 0.6
C5 -0.596 1.127 -1.347 2.1 -3.4 7.7
C6 -1.586 -0.021 -1.090 -8.1 -41.6 8.8
C7 -1.628 -0.193 0.428 -27.7 -54.8 119.1
N8 -1.835 -1.580 0.948 124.8 70.3 -983.9
C9 -0.306 0.399 0.925 -3.0 2.2 0.8
O10 0.074 0.389 2.071 0.3 2.1 -3.9
H11 3.590 -0.830 0.493 -1.2 0.1 0.2
H12 3.263 0.919 0.602 -0.1 0.4 0.0
H13 2.267 -0.237 1.548 0.1 -0.1 0.0
H14 1.012 1.882 0.000 -0.3 0.6 -0.2
H15 -1.086 2.093 -1.223 -1.8 1.7 0.8
H16 -0.171 1.099 -2.349 -1.7 -1.7 -0.7
H17 -2.568 0.177 -1.510 -0.1 -0.5 0.7
H18 -1.205 -0.941 -1.530 0.4 0.8 -4.0
H19 -2.422 0.422 0.862 3.1 11.9 -5.1
H20 -1.046 -2.119 0.498 -117.5 41.9 113.4
H21 -1.835 -1.638 1.837 31.3 -28.1 746.4

**C=C(C)CS(N)(=O)=O**

Energy above the relaxed shape: 29.4 kJ/mol

atom x y z Fx Fy Fz
C1 -0.927 -0.841 1.464 -181.7 113.3 147.7
C2 -0.204 0.165 1.016 -48.6 112.4 13.0
C3 -0.549 1.625 1.254 -56.7 -59.0 -152.5
C4 0.999 -0.116 0.228 215.4 106.4 -70.4
S5 0.769 -0.068 -1.533 2.1 -150.1 -197.4
N6 -0.209 -1.437 -1.806 28.5 137.2 85.9
O7 2.007 -0.401 -2.221 -97.5 58.2 111.6
O8 0.039 1.123 -1.879 25.6 -47.7 33.4
H9 -1.822 -0.649 2.092 62.6 -11.2 -55.1
H10 -0.682 -1.836 1.317 51.9 -164.2 -39.2
H11 -1.455 1.740 1.846 1.8 -3.7 -12.7
H12 0.254 2.102 1.743 93.3 54.7 73.4
H13 -0.642 2.147 0.266 -15.9 -44.2 80.4
H14 1.784 0.702 0.335 -78.3 -93.5 9.9
H15 1.473 -1.077 0.415 -9.7 1.5 10.1
H16 -1.161 -1.135 -1.965 4.3 -24.6 -17.9
H17 0.185 -2.038 -2.509 2.7 14.8 -20.2

**CC(=O)CC(=N)CCC#N**

Energy above the relaxed shape: 150.7 kJ/mol

atom x y z Fx Fy Fz
C1 -1.095 0.126 -2.105 -275.5 -49.8 141.8
C2 0.356 -0.081 -1.900 -289.1 -127.1 174.6
O3 1.078 0.653 -2.425 399.4 280.0 -229.5
C4 0.827 -1.104 -0.881 -223.9 -247.3 -499.4
C5 0.406 -0.804 0.383 -358.3 -126.1 691.2
N6 -0.487 -1.487 1.095 188.5 214.4 -65.7
C7 1.028 0.319 1.155 197.5 26.9 -292.0
C8 0.250 0.966 2.184 28.8 114.7 335.0
C9 -0.988 1.479 1.742 -538.9 275.5 -364.2
N10 -1.989 1.894 1.203 394.9 -167.4 236.2
H11 -1.657 -0.836 -2.294 59.8 94.7 -21.8
H12 -1.315 0.931 -2.849 32.3 -92.6 57.3
H13 -1.573 0.435 -1.091 83.4 -21.2 -144.1
H14 0.338 -2.066 -1.248 54.1 85.0 62.3
H15 1.825 -1.232 -1.019 298.2 -4.6 -14.6
H16 -0.841 -2.291 0.627 -25.5 -68.4 -81.1
H17 2.007 -0.034 1.512 -26.8 15.5 7.4
H18 1.245 1.103 0.410 36.2 -16.2 7.7
H19 -0.100 0.261 2.918 49.4 -47.1 73.6
H20 0.838 1.814 2.707 -84.2 -138.7 -74.7

**O=C(C[N+](=O)[O-])[C@@H](O)[C@@H]1CO1**

Energy above the relaxed shape: 17.8 kJ/mol

atom x y z Fx Fy Fz
O1 -0.035 -2.408 0.130 -0.1 -0.7 -0.6
C2 0.306 -1.335 -0.301 -1.5 1.9 -0.7
C3 0.256 -1.034 -1.791 0.6 -1.9 -0.4
N4 -0.654 0.113 -2.070 -0.3 -2.3 3.0
O5 -0.425 0.791 -3.051 -0.3 1.5 -1.0
O6 -1.596 0.258 -1.302 0.7 0.5 -1.2
C7 0.884 -0.275 0.617 5.3 14.3 2.8
O8 1.255 0.846 -0.145 41.0 244.5 197.1
C9 -0.091 0.085 1.717 -1.7 -2.6 1.0
C10 -1.017 1.199 1.574 -2.4 0.9 -2.6
O11 0.206 1.340 2.328 2.3 1.8 0.2
H12 -0.161 -1.893 -2.309 0.2 1.5 0.4
H13 1.230 -0.767 -2.187 -0.7 0.3 0.0
H14 1.762 -0.733 1.088 -0.1 -1.0 1.4
H15 1.376 1.646 0.541 -44.8 -258.3 -201.9
H16 -0.325 -0.721 2.400 0.1 0.6 1.0
H17 -1.045 1.750 0.645 0.9 -0.9 0.8
H18 -1.915 1.211 2.175 0.6 0.0 0.5

**C=C[C@@H](N/C=C\[S@@](C)=O)[C@H]1CO1**

Energy above the relaxed shape: 215.0 kJ/mol

atom x y z Fx Fy Fz
C1 -1.183 -1.318 -1.863 67.4 -724.5 2.6
C2 -1.513 -0.102 -1.721 -326.6 332.4 -408.2
C3 -1.259 0.779 -0.635 492.2 -23.3 138.5
N4 -0.394 0.158 0.404 -169.5 -361.8 331.7
C5 0.920 -0.204 0.204 -116.5 210.8 -192.4
C6 1.734 -1.025 0.865 -98.8 -155.8 155.2
S7 1.065 -2.204 2.066 -255.2 164.7 7.7
C8 1.145 -1.114 3.552 497.3 -5.7 -262.7
O9 -0.485 -2.259 1.834 204.0 -22.0 4.3
C10 -0.510 2.032 -1.001 -120.1 110.7 -134.0
C11 0.235 2.244 -2.238 -74.8 13.6 26.5
O12 -1.164 2.732 -2.106 179.9 -41.5 8.2
H13 -0.748 -1.966 -1.012 -30.2 139.2 -127.0
H14 -1.521 -2.049 -2.719 65.4 199.8 135.0
H15 -2.140 0.380 -2.607 133.8 -78.2 179.7
H16 -2.085 1.028 -0.099 -257.3 93.7 112.1
H17 -0.945 -0.662 1.080 201.0 248.2 -214.0
H18 1.301 0.394 -0.646 39.2 -57.8 45.9
H19 2.723 -1.276 0.599 80.7 17.7 -46.2
H20 0.769 -1.563 4.368 -123.4 -170.9 259.2
H21 0.715 -0.201 3.353 -126.5 176.8 -68.9
H22 2.291 -0.881 3.669 -194.2 -57.7 7.6
H23 -0.245 2.683 -0.215 -3.4 43.7 104.1
H24 0.332 1.323 -2.792 11.5 23.2 -73.6
H25 1.018 3.031 -2.313 -76.0 -75.2 8.6

**CSC(=O)C(=O)Br**

Energy above the relaxed shape: 109.3 kJ/mol

atom x y z Fx Fy Fz
C1 1.946 0.323 -0.218 -120.2 170.3 -393.2
S2 0.318 1.144 0.074 -1.4 -65.0 8.3
C3 -0.728 -0.345 0.122 229.7 291.4 -67.7
O4 -0.283 -1.415 -0.052 68.3 -268.9 -15.7
C5 -2.128 -0.045 0.284 -464.1 643.8 274.3
O6 -2.585 1.169 0.598 263.0 -605.2 -192.3
Br7 -3.292 -1.504 0.362 -5.5 -15.3 -21.6
H8 2.668 1.137 -0.350 -8.7 -21.4 82.7
H9 1.960 -0.138 -1.261 -37.7 24.3 137.1
H10 2.106 -0.394 0.489 76.7 -154.2 188.2

**CSN1C(=O)CC(=O)NC1=O**

Energy above the relaxed shape: 101.5 kJ/mol

atom x y z Fx Fy Fz
C1 0.378 -0.430 2.852 -233.5 226.6 222.2
S2 0.089 1.183 2.027 -11.8 -70.8 40.0
N3 -0.031 0.681 0.406 59.5 -3.9 -82.0
C4 -1.263 0.170 -0.127 -47.5 -8.4 348.4
O5 -2.215 -0.050 0.631 183.5 44.2 -176.6
C6 -1.311 -0.007 -1.565 -80.1 -135.2 -307.2
C7 -0.037 -0.225 -2.377 328.6 -199.3 -122.6
O8 0.096 -0.739 -3.528 -112.4 213.6 387.0
N9 1.184 0.026 -1.595 -665.2 80.2 199.8
C10 1.220 0.603 -0.281 74.5 -146.5 -111.1
O11 2.319 0.809 0.193 -139.4 33.3 -0.4
H12 0.346 -0.116 3.962 25.1 -53.3 -154.0
H13 1.286 -0.854 2.621 185.6 -82.1 -60.1
H14 -0.486 -1.066 2.710 2.0 -17.9 -24.3
H15 -1.731 0.904 -1.981 -29.6 26.3 -5.2
H16 -2.033 -0.838 -1.864 87.6 108.1 56.0
H17 2.009 0.024 -2.027 373.1 -15.2 -209.9

**N#C/C=C\Oc1ccccc1**

Energy above the relaxed shape: 37.3 kJ/mol

atom x y z Fx Fy Fz
N1 -3.723 -0.277 3.015 215.1 128.7 -45.8
C2 -2.719 0.324 2.838 -225.1 -123.2 67.9
C3 -1.512 1.077 2.700 -218.6 -106.4 63.5
C4 -0.647 0.754 1.787 256.3 32.7 -184.7
O5 -0.750 -0.293 0.945 -84.1 5.3 104.7
C6 0.046 -0.326 -0.156 6.2 237.1 -71.2
C7 0.451 -1.541 -0.579 93.9 -147.0 -89.4
C8 1.245 -1.649 -1.728 -31.6 -213.7 96.1
C9 1.599 -0.552 -2.409 133.5 167.1 -243.9
C10 1.177 0.714 -2.041 -112.0 103.7 152.1
C11 0.364 0.869 -0.878 107.6 -234.3 -89.6
H12 -1.339 1.843 3.391 28.8 95.9 62.6
H13 0.255 1.365 1.662 -21.4 -34.0 7.0
H14 0.240 -2.453 -0.055 -34.9 1.6 37.4
H15 1.597 -2.646 -2.051 -29.7 69.8 25.8
H16 2.232 -0.605 -3.316 -43.4 -19.9 66.4
H17 1.440 1.608 -2.617 -5.2 -48.6 22.0
H18 0.026 1.810 -0.544 -35.7 85.3 19.2